**Bonds broken and formed (computed, gas phase, 298.15 K, bond dissociation enthalpies in kcal/mol, ±0.5 kcal/mol)**

COC(C)(O)CCl + water, O → OCCl + COC(C)O; broken C-C in COC(C)(O)CCl 86.4, O-H in water, O 118.6; formed C-O in OCCl 94.6, C-H in COC(C)O 96.4; ΔH 205.0 - 191.0 = 14.0 kcal/mol

COCN1C=CNC=C1 + ammonia, N → NCN1C=CNC=C1 + methanol, CO; broken C-O in COCN1C=CNC=C1 78.5, N-H in ammonia, N 107.2; formed C-N in NCN1C=CNC=C1 79.1, O-H in methanol, CO 104.7; ΔH 185.7 - 183.8 = 1.9 kcal/mol

C=Cc1cscc1Cl + hydrogen, [H][H] → C=Cc1ccsc1 + hydrogen chloride, Cl; broken C-Cl in C=Cc1cscc1Cl 96.8, H-H in hydrogen, [H][H] 104.1; formed C-H in C=Cc1ccsc1 115.1, Cl-H in hydrogen chloride, Cl 103.0; ΔH 200.9 - 218.1 = -17.2 kcal/mol

Cc1nnno1 + chlorine, ClCl → hydrogen chloride, Cl + ClCc1nnno1; broken H-C in Cc1nnno1 95.3, Cl-Cl in chlorine, ClCl 57.8; formed H-Cl in hydrogen chloride, Cl 103.0, C-Cl in ClCc1nnno1 71.2; ΔH 153.1 - 174.2 = -21.1 kcal/mol

CSC1=CC(Br)C1 + ammonia, N → CSN + BrC1C=CC1; broken S-C in CSC1=CC(Br)C1 91.2, N-H in ammonia, N 107.2; formed S-N in CSN 67.1, C-H in BrC1C=CC1 112.2; ΔH 198.4 - 179.3 = 19.1 kcal/mol